# Computed conformers of CC(=O)OCC(C)(C)S(C)(=O)=O (isolated molecules, atoms numbered as in the SMILES, hydrogens last, ±0.004 eV)

conformer: shape, energy above the lowest (eV)
1: C1-C2-O4-C5 170°; C2-O4-C5-C6 -107°; O4-C5-C6-C7 -52°; C5-C6-S9-C10 58°, 0.000
2: C1-C2-O4-C5 -179°; C2-O4-C5-C6 -173°; O4-C5-C6-C7 179°; C5-C6-S9-C10 75°, 0.042
3: C1-C2-O4-C5 180°; C2-O4-C5-C6 103°; O4-C5-C6-C7 66°; C5-C6-S9-C10 69°, 0.061
4: C1-C2-O4-C5 179°; C2-O4-C5-C6 172°; O4-C5-C6-C7 62°; C5-C6-S9-C10 63°, 0.089
5: C1-C2-O4-C5 -180°; C2-O4-C5-C6 -180°; O4-C5-C6-C7 -62°; C5-C6-S9-C10 180°, 0.113